Conformers, calculated (isolated molecules, atoms numbered as in the SMILES, hydrogens last, machine-learned potential, ±0.1 kcal/mol)

Nc1cccc(NO)c1

conformer: shape, relative energy (kcal/mol)
- 1: H10-N1-C2-C3 -27°; C5-C6-N7-O8 -159°; C6-N7-O8-H16 -123°, 0.00
- 2: H10-N1-C2-C3 156°; C5-C6-N7-O8 -26°; C6-N7-O8-H16 121°, 0.32

Nc1cccc(OC=O)c1

- 1: H11-N1-C2-C3 -156°; C5-C6-O7-C8 119°; C6-O7-C8-O9 0°, 0.00
- 2: H11-N1-C2-C3 156°; C5-C6-O7-C8 60°; C6-O7-C8-O9 1°, 0.30

Nc1cccc(OCOC(F)(F)F)c1S

- 1: H16-N1-C2-C3 -154°; C5-C6-O7-C8 -12°; C6-O7-C8-O9 75°; O7-C8-O9-C10 78°; C8-O9-C10-F11 176°, 0.00
- 2: H16-N1-C2-C3 -22°; C5-C6-O7-C8 9°; C6-O7-C8-O9 -74°; O7-C8-O9-C10 -66°; C8-O9-C10-F11 -165°, 0.50
- 3: H16-N1-C2-C3 -153°; C5-C6-O7-C8 -96°; C6-O7-C8-O9 74°; O7-C8-O9-C10 78°; C8-O9-C10-F11 -67°, 0.83
- 4: H16-N1-C2-C3 154°; C5-C6-O7-C8 13°; C6-O7-C8-O9 -80°; O7-C8-O9-C10 -179°; C8-O9-C10-F11 59°, 1.49
- 5: H16-N1-C2-C3 -149°; C5-C6-O7-C8 -99°; C6-O7-C8-O9 73°; O7-C8-O9-C10 -126°; C8-O9-C10-F11 -63°, 1.59

Nc1cccc([N+](=O)[O-])c1C#C[C@@H]1CC[C@H](NC[C@H]2CCOC2)S1

- 1: H25-N1-C2-C3 -15°; C5-C6-N7-O8 161°; C15-C16-N17-C18 177°; C16-N17-C18-C19 -172°; N17-C18-C19-C20 179°; hydrogen bond N1-H···O22 2.03 Å, 0.00
- 2: H25-N1-C2-C3 -160°; C5-C6-N7-O8 -153°; C15-C16-N17-C18 177°; C16-N17-C18-C19 -178°; N17-C18-C19-C20 62°, 1.66
- 3: H25-N1-C2-C3 -166°; C5-C6-N7-O8 -22°; C15-C16-N17-C18 177°; C16-N17-C18-C19 -177°; N17-C18-C19-C20 -178°; hydrogen bond N1-H···O22 2.09 Å, 1.76
- 4: H25-N1-C2-C3 168°; C5-C6-N7-O8 28°; C15-C16-N17-C18 -65°; C16-N17-C18-C19 -160°; N17-C18-C19-C20 73°; hydrogen bond N1-H···O22 2.27 Å, 2.88
- 5: H25-N1-C2-C3 25°; C5-C6-N7-O8 32°; C15-C16-N17-C18 63°; C16-N17-C18-C19 176°; N17-C18-C19-C20 67°, 4.60

Nc1cccc2c1N[C@@H](C#CC(=O)O)C2

- 1: H16-N1-C2-C3 -140°; C11-C12-O14-H23 180°, 0.00
- 2: H16-N1-C2-C3 -140°; C11-C12-O14-H23 -180°, 0.06
- 3: H16-N1-C2-C3 -140°; C11-C12-O14-H23 -180°, 0.27
- 4: H16-N1-C2-C3 140°; C11-C12-O14-H23 180°, 0.68
- 5: H16-N1-C2-C3 139°; C11-C12-O14-H23 -180°, 0.80

Nc1cccc2cc3c(CO)nnc(Cl)c3nc12

- 1: H19-N1-C2-C3 -167°; C8-C9-C10-O11 -180°; C9-C10-O11-H27 0°; hydrogen bond O11-H···N12 1.98 Å, 0.00
- 2: H19-N1-C2-C3 -166°; C8-C9-C10-O11 61°; C9-C10-O11-H27 68°, 1.37
- 3: H19-N1-C2-C3 25°; C8-C9-C10-O11 -58°; C9-C10-O11-H27 -163°, 2.81
- 4: H19-N1-C2-C3 -167°; C8-C9-C10-O11 179°; C9-C10-O11-H27 179°, 7.63